Computed conformers (isolated molecules, atoms numbered as in the SMILES, hydrogens last, ±0.4 kJ/mol)

O=C[C@H]1[C@H]2CC[C@@H]2NC[C@@H]1NC(=O)c1ccncn1

{"conformer": "1", "shape": "O1-C2-C3-C4 -113°; C9-C10-N11-C12 158°; C10-N11-C12-O13 -1°; N11-C12-C14-C15 176°; C2 on C3 axial; C5 on C4 equatorial; C6 on C7 equatorial; N11 on C10 axial", "delta_e_kj_per_mol": 0.0}
{"conformer": "2", "shape": "O1-C2-C3-C4 4°; C9-C10-N11-C12 159°; C10-N11-C12-O13 -2°; N11-C12-C14-C15 179°; C2 on C3 axial; C5 on C4 equatorial; C6 on C7 equatorial; N11 on C10 axial", "delta_e_kj_per_mol": 2.1}
{"conformer": "3", "shape": "O1-C2-C3-C4 -111°; C9-C10-N11-C12 161°; C10-N11-C12-O13 2°; N11-C12-C14-C15 179°; C2 on C3 axial; C5 on C4 equatorial; C6 on C7 equatorial; N11 on C10 axial", "delta_e_kj_per_mol": 9.1}
{"conformer": "4", "shape": "O1-C2-C3-C4 -118°; C9-C10-N11-C12 -42°; C10-N11-C12-O13 0°; N11-C12-C14-C15 180°; C2 on C3 axial; C5 on C4 equatorial; C6 on C7 equatorial; N11 on C10 axial; hydrogen bond N8-H···O13 2.09 Å; hydrogen bond N11-H···N19 2.13 Å", "delta_e_kj_per_mol": 15.1}

O=C[C@H]1[C@@H]2CC[C@H]2NC[C@H]1NC(=O)c1ccncn1

{"conformer": "1", "shape": "O1-C2-C3-C4 -4°; C9-C10-N11-C12 -147°; C10-N11-C12-O13 0°; N11-C12-C14-C15 -180°; C2 on C3 equatorial; C5 on C4 equatorial; C6 on C7 equatorial; N11 on C10 axial", "delta_e_kj_per_mol": 0.0}
{"conformer": "2", "shape": "O1-C2-C3-C4 116°; C9-C10-N11-C12 -143°; C10-N11-C12-O13 -5°; N11-C12-C14-C15 180°; C2 on C3 equatorial; C5 on C4 equatorial; C6 on C7 equatorial; N11 on C10 axial", "delta_e_kj_per_mol": 6.0}
{"conformer": "3", "shape": "O1-C2-C3-C4 -6°; C9-C10-N11-C12 -144°; C10-N11-C12-O13 2°; N11-C12-C14-C15 180°; C2 on C3 equatorial; C5 on C4 equatorial; C6 on C7 equatorial; N11 on C10 axial", "delta_e_kj_per_mol": 8.5}
{"conformer": "4", "shape": "O1-C2-C3-C4 137°; C9-C10-N11-C12 -84°; C10-N11-C12-O13 -1°; N11-C12-C14-C15 177°; C2 on C3 equatorial; C5 on C4 equatorial; C6 on C7 equatorial; N11 on C10 axial", "delta_e_kj_per_mol": 17.0}

O=S(=O)(Nc1ccnnn1)[C@H]1SC[C@H]2S[C@@H](Cl)[C@H](F)C[C@H]21

{"conformer": "1", "shape": "O1-S2-N4-C5 -173°; S2-N4-C5-C6 39°; O1-S2-C11-S12 -171°; C13 on C14 axial; Cl17 on C16 axial; F19 on C18 axial; C11 on C21 equatorial", "delta_e_kj_per_mol": 0.0}
{"conformer": "2", "shape": "O1-S2-N4-C5 -179°; S2-N4-C5-C6 29°; O1-S2-C11-S12 -54°; C13 on C14 axial; Cl17 on C16 axial; F19 on C18 axial; C11 on C21 equatorial", "delta_e_kj_per_mol": 0.1}
{"conformer": "3", "shape": "O1-S2-N4-C5 48°; S2-N4-C5-C6 -34°; O1-S2-C11-S12 63°; C13 on C14 axial; Cl17 on C16 axial; F19 on C18 axial; C11 on C21 equatorial", "delta_e_kj_per_mol": 7.3}
{"conformer": "4", "shape": "O1-S2-N4-C5 35°; S2-N4-C5-C6 -145°; O1-S2-C11-S12 67°; C13 on C14 axial; Cl17 on C16 axial; F19 on C18 axial; C11 on C21 equatorial", "delta_e_kj_per_mol": 14.1}
{"conformer": "5", "shape": "O1-S2-N4-C5 -177°; S2-N4-C5-C6 38°; O1-S2-C11-S12 -57°", "delta_e_kj_per_mol": 15.8}

O=S(=O)(Nc1ccnnn1)[C@H]1SC[C@H]2S[C@@H](Cl)[C@@H](F)C[C@@H]21

{"conformer": "1", "shape": "O1-S2-N4-C5 171°; S2-N4-C5-C6 -46°; O1-S2-C11-S12 59°; C13 on C14 equatorial; Cl17 on C16 equatorial; F19 on C18 axial; C11 on C21 equatorial", "delta_e_kj_per_mol": 0.0}
{"conformer": "2", "shape": "O1-S2-N4-C5 -173°; S2-N4-C5-C6 45°; O1-S2-C11-S12 -172°; C13 on C14 equatorial; Cl17 on C16 equatorial; F19 on C18 axial; C11 on C21 equatorial", "delta_e_kj_per_mol": 4.4}
{"conformer": "3", "shape": "O1-S2-N4-C5 151°; S2-N4-C5-C6 6°; O1-S2-C11-S12 168°; C13 on C14 equatorial; Cl17 on C16 equatorial; F19 on C18 axial; C11 on C21 equatorial", "delta_e_kj_per_mol": 8.9}

O=C(O)[C@H]1CC[C@H]2CCC[C@]2(Oc2ccccc2)C1

{"conformer": "1", "shape": "O1-C2-O3-H20 -4°; O1-C2-C4-C5 7°; C10-C11-O12-C13 -55°; C11-O12-C13-C14 -16°; C2 on C4 axial; C8 on C7 equatorial; C10 on C11 equatorial; O12 on C11 axial", "delta_e_kj_per_mol": 0.0}
{"conformer": "2", "shape": "O1-C2-O3-H20 2°; O1-C2-C4-C5 -174°; C10-C11-O12-C13 -43°; C11-O12-C13-C14 143°; C2 on C4 axial; C8 on C7 equatorial; C10 on C11 equatorial; O12 on C11 axial", "delta_e_kj_per_mol": 4.3}
{"conformer": "3", "shape": "O1-C2-O3-H20 1°; O1-C2-C4-C5 -102°; C10-C11-O12-C13 -64°; C11-O12-C13-C14 -8°", "delta_e_kj_per_mol": 21.3}
{"conformer": "4", "shape": "O1-C2-O3-H20 1°; O1-C2-C4-C5 -86°; C10-C11-O12-C13 -64°; C11-O12-C13-C14 -90°", "delta_e_kj_per_mol": 21.4}

O=C(O)[C@H]1CC[C@H]2CCC[C@@]2(Oc2ccccc2)C1

{"conformer": "1", "shape": "O1-C2-O3-H20 0°; O1-C2-C4-C5 -108°; C10-C11-O12-C13 78°; C11-O12-C13-C14 -33°; C2 on C4 equatorial; C8 on C7 axial; C10 on C11 equatorial; O12 on C11 axial", "delta_e_kj_per_mol": 0.0}
{"conformer": "2", "shape": "O1-C2-O3-H20 1°; O1-C2-C4-C5 -103°; C10-C11-O12-C13 -66°; C11-O12-C13-C14 -165°; C2 on C4 equatorial; C8 on C7 axial; C10 on C11 equatorial; O12 on C11 axial", "delta_e_kj_per_mol": 5.9}
{"conformer": "3", "shape": "O1-C2-O3-H20 -1°; O1-C2-C4-C5 -25°; C10-C11-O12-C13 60°; C11-O12-C13-C14 -95°", "delta_e_kj_per_mol": 9.0}
{"conformer": "4", "shape": "O1-C2-O3-H20 0°; O1-C2-C4-C5 6°; C10-C11-O12-C13 -168°; C11-O12-C13-C14 -8°; C2 on C4 axial; C8 on C7 equatorial; C10 on C11 axial; O12 on C11 equatorial", "delta_e_kj_per_mol": 10.3}
{"conformer": "5", "shape": "O1-C2-O3-H20 1°; O1-C2-C4-C5 -98°; C10-C11-O12-C13 78°; C11-O12-C13-C14 -37°", "delta_e_kj_per_mol": 12.4}